Computed conformers (gas phase, atoms numbered as in the SMILES, hydrogens last, machine-learned potential, ±0.4 kJ/mol)

**O=C(Nc1ccccc1O)c1cccnn1**

conformer: shape | relative energy (kJ/mol)
1: O1-C2-N3-C4 6°; C2-N3-C4-C5 144°; C8-C9-O10-H22 -149°; O1-C2-C11-C12 2°; hydrogen bond N3-H···N16 2.12 Å; hydrogen bond O10-H···O1 1.69 Å | 0.00
2: O1-C2-N3-C4 0°; C2-N3-C4-C5 0°; C8-C9-O10-H22 0°; O1-C2-C11-C12 0° | 10.60
3: O1-C2-N3-C4 4°; C2-N3-C4-C5 38°; C8-C9-O10-H22 -162°; O1-C2-C11-C12 0° | 21.49

**C1CCS[C@H]2CCCC[C@H]2CC1**

1: S4 on C5 axial; C11 on C10 equatorial | 0.00
2: S4 on C5 axial; C11 on C10 equatorial | 2.40
3: S4 on C5 equatorial; C11 on C10 axial | 7.01
4: differs in other angles | 20.22
5: differs in other angles | 26.04